Electron affinities of radicals (computed, isolated molecules, 298.15 K, ±2 kJ/mol)

radical: anion; electron affinity (kJ/mol)
- CC(C)c1cccnc1C[NH]: CC(C)c1cccnc1C[NH-]; 107.5
- CC(C)c1cccnc1[S]: CC(C)c1cccnc1[S-]; 255.4
- CC(C)c1ncccc1C([O])=O: CC(C)c1ncccc1C(=O)[O-]; 365.6
- CC(C)c1ncccc1CC[O]: CC(C)c1ncccc1CC[O-]; 218.6
- [CH2]S(=O)(=O)c1cccnc1C(C)C: [CH2-]S(=O)(=O)c1cccnc1C(C)C; 249.6
- CCc1cccnc1-c1ccc([NH])cc1: CCc1cccnc1-c1ccc([NH-])cc1; 185.0